Calculated dissociation curves (gas phase, molecules kept rigid in the shapes that they have in contact, zero with the same shapes far apart, ±0.1 kcal/mol)

c1ccccc1 (benzene) and c1ccncc1 (pyridine), C···C

| distance (Å) | energy (kcal/mol) |
| --- | --- |
| 3.01 | -1.3 |
| 3.21 | -2.8 |
| 3.41 | -3.2 |
| 3.61 | -3.0 |
| 3.81 | -2.6 |
| 4.11 | -2.0 |
| 4.41 | -1.4 |
| 4.91 | -0.8 |
| 5.41 | -0.4 |
| 6.41 | -0.2 |
| 7.41 | -0.1 |
| 9.41 | 0.0 |

C#C[P@@H]C and c1ccccc1 (benzene), P···C

| distance (Å) | energy (kcal/mol) |
| --- | --- |
| 3.11 | -1.8 |
| 3.31 | -3.4 |
| 3.51 | -3.7 |
| 3.71 | -3.5 |
| 3.91 | -3.1 |
| 4.21 | -2.4 |
| 4.51 | -1.8 |
| 5.01 | -1.1 |
| 5.51 | -0.7 |
| 6.51 | -0.3 |
| 7.51 | -0.1 |
| 9.51 | 0.0 |

C=C(O)CCCl and CC(=O)O (acetic acid), H···O

| distance (Å) | energy (kcal/mol) |
| --- | --- |
| 1.43 | -5.0 |
| 1.63 | -11.3 |
| 1.83 | -12.7 |
| 2.03 | -11.9 |
| 2.23 | -10.4 |
| 2.53 | -8.0 |
| 2.83 | -5.9 |
| 3.33 | -3.6 |
| 3.83 | -2.2 |
| 4.83 | -0.9 |
| 5.83 | -0.4 |
| 7.83 | -0.2 |

C1O[C@@H]1N1CC1 and CBr (bromomethane), C···Br

| distance (Å) | energy (kcal/mol) |
| --- | --- |
| 3.40 | -2.5 |
| 3.60 | -4.2 |
| 3.80 | -4.7 |
| 4.00 | -4.4 |
| 4.20 | -3.9 |
| 4.50 | -3.1 |
| 4.80 | -2.3 |
| 5.30 | -1.5 |
| 5.80 | -0.9 |
| 6.80 | -0.4 |
| 7.80 | -0.2 |
| 9.80 | -0.1 |

CC/C=C/C#N and Clc1ccccc1 (chlorobenzene), C···C

| distance (Å) | energy (kcal/mol) |
| --- | --- |
| 2.90 | -2.8 |
| 3.10 | -5.1 |
| 3.30 | -5.7 |
| 3.50 | -5.4 |
| 3.70 | -4.7 |
| 4.00 | -3.7 |
| 4.30 | -2.8 |
| 4.80 | -1.8 |
| 5.30 | -1.1 |
| 6.30 | -0.6 |
| 7.30 | -0.3 |
| 9.30 | -0.1 |

C[NH3+] (methylammonium) and OC=O, H···O

| distance (Å) | energy (kcal/mol) |
| --- | --- |
| 1.28 | -9.8 |
| 1.48 | -18.5 |
| 1.68 | -20.3 |
| 1.88 | -19.4 |
| 2.08 | -17.4 |
| 2.38 | -14.3 |
| 2.68 | -11.7 |
| 3.18 | -8.6 |
| 3.68 | -6.5 |
| 4.68 | -4.2 |
| 5.68 | -2.9 |
| 7.68 | -1.6 |